**Conformers (calculated, isolated molecules, atoms numbered as in the SMILES, hydrogens last, from a machine-learned potential, ±0.004 eV)**

**CSc1noc(C)c1C(F)(F)O[C@@H]1OC[C@H]2CCNC[C@H]21**

conformer	shape	ΔE (eV)
1	C1-S2-C3-N4 -2°; C6-C8-C9-F10 -11°; C8-C9-O12-C13 -37°; C9-O12-C13-O14 -55°; C15 on C16 axial; C13 on C21 equatorial	0.000
2	C1-S2-C3-N4 -4°; C6-C8-C9-F10 -34°; C8-C9-O12-C13 179°; C9-O12-C13-O14 -97°; C15 on C16 axial; C13 on C21 equatorial	0.030
3	C1-S2-C3-N4 4°; C6-C8-C9-F10 165°; C8-C9-O12-C13 -54°; C9-O12-C13-O14 -133°; C15 on C16 axial; C13 on C21 equatorial	0.130
4	C1-S2-C3-N4 -105°; C6-C8-C9-F10 9°; C8-C9-O12-C13 78°; C9-O12-C13-O14 -52°; C15 on C16 axial; C13 on C21 equatorial	0.149
5	C1-S2-C3-N4 -2°; C6-C8-C9-F10 -13°; C8-C9-O12-C13 -38°; C9-O12-C13-O14 -59°	0.170

**COC(=O)c1nccc2scnc12**

conformer	shape	ΔE (eV)
1	C1-O2-C3-O4 -2°; O2-C3-C5-N6 122°	0.000
2	C1-O2-C3-O4 0°; O2-C3-C5-N6 1°	0.052
3	C1-O2-C3-O4 -176°; O2-C3-C5-N6 70°	0.241

**C=C[C@@H](C)OC/C=C\[SiH3]**

conformer	shape	ΔE (eV)
1	C1-C2-C3-C4 120°; C2-C3-O5-C6 72°; C3-O5-C6-C7 -167°; O5-C6-C7-C8 11°	0.000
2	C1-C2-C3-C4 121°; C2-C3-O5-C6 70°; C3-O5-C6-C7 -179°; O5-C6-C7-C8 4°	0.001
3	C1-C2-C3-C4 117°; C2-C3-O5-C6 57°; C3-O5-C6-C7 73°; O5-C6-C7-C8 35°	0.048
4	C1-C2-C3-C4 119°; C2-C3-O5-C6 71°; C3-O5-C6-C7 71°; O5-C6-C7-C8 -141°	0.065
5	C1-C2-C3-C4 -127°; C2-C3-O5-C6 150°; C3-O5-C6-C7 165°; O5-C6-C7-C8 -13°	0.081

**NC[C@@H](Cc1cccs1)[N+](=O)[O-]**

conformer	shape	ΔE (eV)
1	H13-N1-C2-C3 79°; N1-C2-C3-C4 171°; C2-C3-C4-C5 59°; C3-C4-C5-C6 78°; C2-C3-N10-O11 -8°	0.000
2	H13-N1-C2-C3 -66°; N1-C2-C3-C4 -46°; C2-C3-C4-C5 -65°; C3-C4-C5-C6 94°; C2-C3-N10-O11 -61°; hydrogen bond N1-H···O11 2.29 Å	0.003
3	H13-N1-C2-C3 65°; N1-C2-C3-C4 -175°; C2-C3-C4-C5 -63°; C3-C4-C5-C6 109°; C2-C3-N10-O11 -55°	0.008
4	H13-N1-C2-C3 -53°; N1-C2-C3-C4 -53°; C2-C3-C4-C5 -60°; C3-C4-C5-C6 112°; C2-C3-N10-O11 89°	0.020
5	H13-N1-C2-C3 79°; N1-C2-C3-C4 69°; C2-C3-C4-C5 -177°; C3-C4-C5-C6 -93°; C2-C3-N10-O11 107°	0.020

**CC(C)(C)N1C[C@@](F)(OCC(=O)OCS(C)(=O)=O)CS1**

conformer	shape	ΔE (eV)
1	C1-C2-N5-C6 58°; C6-C7-O9-C10 -180°; C7-O9-C10-C11 -108°; O9-C10-C11-O12 174°; C10-C11-O13-C14 -180°	0.000
2	C1-C2-N5-C6 -69°; C6-C7-O9-C10 -61°; C7-O9-C10-C11 106°; O9-C10-C11-O12 1°; C10-C11-O13-C14 168°	0.001
3	C1-C2-N5-C6 -60°; C6-C7-O9-C10 -68°; C7-O9-C10-C11 -84°; O9-C10-C11-O12 150°; C10-C11-O13-C14 -178°	0.124
4	C1-C2-N5-C6 63°; C6-C7-O9-C10 69°; C7-O9-C10-C11 -92°; O9-C10-C11-O12 -13°; C10-C11-O13-C14 178°	0.160
5	C1-C2-N5-C6 -59°; C6-C7-O9-C10 68°; C7-O9-C10-C11 -90°; O9-C10-C11-O12 -16°; C10-C11-O13-C14 174°	0.187

**O=C(CCc1ccccc1)SCCF**

conformer	shape	ΔE (eV)
1	O1-C2-C3-C4 57°; C2-C3-C4-C5 61°; C3-C4-C5-C6 79°; O1-C2-S11-C12 -2°; C2-S11-C12-C13 -80°	0.000
2	O1-C2-C3-C4 58°; C2-C3-C4-C5 58°; C3-C4-C5-C6 77°; O1-C2-S11-C12 -3°; C2-S11-C12-C13 -81°	0.001
3	O1-C2-C3-C4 -55°; C2-C3-C4-C5 -61°; C3-C4-C5-C6 97°; O1-C2-S11-C12 1°; C2-S11-C12-C13 83°	0.018
4	O1-C2-C3-C4 -49°; C2-C3-C4-C5 -64°; C3-C4-C5-C6 97°; O1-C2-S11-C12 -1°; C2-S11-C12-C13 -80°	0.030
5	O1-C2-C3-C4 -45°; C2-C3-C4-C5 -65°; C3-C4-C5-C6 -81°; O1-C2-S11-C12 -1°; C2-S11-C12-C13 -80°	0.031